Bond dissociation enthalpies (calculated, gas phase, 298.15 K, from a machine-learned potential, ±2 kJ/mol)

C=CC(CC(C=C)C(=O)OC)NC(C)=O:

bond: radicals formed, bond dissociation enthalpy (kJ/mol)
C-H: [CH]=CC(CC(C=C)NC(C)=O)C(=O)OC + [H], 466.0
C-H: [CH]=CC(CC(C=C)C(=O)OC)NC(C)=O + [H], 462.2
C-H: C=[C]C(CC(C=C)NC(C)=O)C(=O)OC + [H], 456.5
C-H: C=[C]C(CC(C=C)C(=O)OC)NC(C)=O + [H], 455.4
N-H: C=CC(CC(C=C)C(=O)OC)[N]C(C)=O + [H], 451.4
C-O: C=CC([C]=O)CC(C=C)NC(C)=O + C[O], 427.5
C-H: C=CC([CH]C(C=C)C(=O)OC)NC(C)=O + [H], 425.4
C-H: [CH2]OC(=O)C(C=C)CC(C=C)NC(C)=O + [H], 419.3
C-H: [CH2]C(=O)NC(C=C)CC(C=C)C(=O)OC + [H], 412.2
C-N: C=CC([NH])CC(C=C)C(=O)OC + C[C]=O, 411.1
C-C: [CH]=C + C=CC(C[CH]NC(C)=O)C(=O)OC, 389.0
C-C: C=CC(C[CH]C(=O)OC)NC(C)=O + [CH]=C, 388.0
C-C: C=CC(CC(C=C)C(=O)OC)N[C]=O + [CH3], 370.8
C-O: C=CC(CC(C=C)C([O])=O)NC(C)=O + [CH3], 369.1
C-N: C=C[CH]CC(C=C)C(=O)OC + CC([NH])=O, 350.4
C-H: C=C[C](CC(C=C)C(=O)OC)NC(C)=O + [H], 338.4
C-C: C=C[CH]CC(C=C)NC(C)=O + CO[C]=O, 332.9
C-H: C=C[C](CC(C=C)NC(C)=O)C(=O)OC + [H], 332.5
C-C: [CH2]C(C=C)NC(C)=O + C=C[CH]C(=O)OC, 305.4
C-C: C=C[CH]NC(C)=O + [CH2]C(C=C)C(=O)OC, 301.9

C=CC(CC(C=C)C(=O)OC)OC:

C-H: [CH]=CC(CC(C=C)OC)C(=O)OC + [H], 467.0
C-H: [CH]=CC(CC(C=C)C(=O)OC)OC + [H], 465.7
C-H: C=[C]C(CC(C=C)C(=O)OC)OC + [H], 457.6
C-H: C=[C]C(CC(C=C)OC)C(=O)OC + [H], 454.0
C-H: C=CC([CH]C(C=C)C(=O)OC)OC + [H], 421.2
C-O: C=CC([C]=O)CC(C=C)OC + C[O], 420.0
C-H: [CH2]OC(=O)C(C=C)CC(C=C)OC + [H], 415.3
C-C: [CH]=C + C=CC(C[CH]OC)C(=O)OC, 405.4
C-H: [CH2]OC(C=C)CC(C=C)C(=O)OC + [H], 402.8
C-C: C=CC(C[CH]C(=O)OC)OC + [CH]=C, 391.1
C-O: C=CC(CC(C=C)C([O])=O)OC + [CH3], 367.0
C-O: C=CC([O])CC(C=C)C(=O)OC + [CH3], 357.7
C-H: C=C[C](CC(C=C)OC)C(=O)OC + [H], 347.4
C-H: C=C[C](CC(C=C)C(=O)OC)OC + [H], 340.4
C-C: C=C[CH]CC(C=C)OC + CO[C]=O, 329.0
C-O: C=C[CH]CC(C=C)C(=O)OC + C[O], 310.0
C-C: C=C[CH]OC + [CH2]C(C=C)C(=O)OC, 309.5
C-C: [CH2]C(C=C)OC + C=C[CH]C(=O)OC, 302.4

C=CC(CC(C=C)C(F)(F)F)SC:

C-F: C=CC(CC(C=C)[C](F)F)SC + [F], 534.0
C-H: [CH]=CC(CC(C=C)SC)C(F)(F)F + [H], 468.6
C-H: [CH]=CC(CC(C=C)C(F)(F)F)SC + [H], 465.0
C-H: C=[C]C(CC(C=C)SC)C(F)(F)F + [H], 458.1
C-H: C=[C]C(CC(C=C)C(F)(F)F)SC + [H], 457.2
C-C: C=CC(C[CH]C(F)(F)F)SC + [CH]=C, 426.0
C-H: C=CC([CH]C(C=C)C(F)(F)F)SC + [H], 417.2
C-C: [CH]=C + C=CC(C[CH]SC)C(F)(F)F, 395.9
C-H: [CH2]SC(C=C)CC(C=C)C(F)(F)F + [H], 394.7
C-H: C=C[C](CC(C=C)SC)C(F)(F)F + [H], 371.2
C-C: C=C[CH]CC(C=C)SC + F[C](F)F, 360.6
C-H: C=C[C](CC(C=C)C(F)(F)F)SC + [H], 343.3
C-C: [CH2]C(C=C)SC + C=C[CH]C(F)(F)F, 322.6
C-S: C=CC([S])CC(C=C)C(F)(F)F + [CH3], 315.8
C-C: C=C[CH]SC + [CH2]C(C=C)C(F)(F)F, 307.0
C-S: C=C[CH]CC(C=C)C(F)(F)F + C[S], 253.8

C=CC(CC(C=C)C(F)F)c1ccccc1:

C-F: C=CC([CH]F)CC(C=C)c1ccccc1 + [F], 508.9
C-H: C=CC(CC(C=C)C(F)F)c1cc[c]cc1 + [H], 472.4
C-H: C=CC(CC(C=C)C(F)F)c1c[c]ccc1 + [H], 470.8
C-H: C=CC(CC(C=C)C(F)F)c1[c]cccc1 + [H], 469.1
C-H: [CH]=CC(CC(C=C)c1ccccc1)C(F)F + [H], 466.1
C-H: [CH]=CC(CC(C=C)C(F)F)c1ccccc1 + [H], 465.3
C-H: C=[C]C(CC(C=C)c1ccccc1)C(F)F + [H], 456.4
C-H: C=[C]C(CC(C=C)C(F)F)c1ccccc1 + [H], 452.6
C-H: C=CC(CC(C=C)c1ccccc1)[C](F)F + [H], 426.5
C-C: C=CC(C[CH]C(F)F)c1ccccc1 + [CH]=C, 424.2
C-H: C=CC([CH]C(C=C)C(F)F)c1ccccc1 + [H], 419.2
C-C: C=C[CH]CC(C=C)C(F)F + [c]1ccccc1, 372.5
C-C: [CH]=C + C=CC(C[CH]c1ccccc1)C(F)F, 371.2
C-H: C=C[C](CC(C=C)c1ccccc1)C(F)F + [H], 358.2
C-H: C=C[C](CC(C=C)C(F)F)c1ccccc1 + [H], 344.3
C-C: C=C[CH]CC(C=C)c1ccccc1 + F[CH]F, 341.6
C-C: [CH2]C(C=C)c1ccccc1 + C=C[CH]C(F)F, 327.4
C-C: C=C[CH]c1ccccc1 + [CH2]C(C=C)C(F)F, 288.1